Bonds broken and formed, computed (gas phase, 298.15 K, bond dissociation enthalpies in kcal/mol, machine-learned potential, ±0.5 kcal/mol):

C=CCC=[N+](C)[O-] + chloromethane (CCl) -> 1-butene (C=CCC) + C[N+]([O-])=CCl
Broken: C-C in C=CCC=[N+](C)[O-] 92.6, C-Cl in chloromethane (CCl) 83.6
Formed: C-C in 1-butene (C=CCC) 75.0, C-Cl in C[N+]([O-])=CCl 96.2
ΔH = 176.2 - 171.2 = 5.0 kcal/mol

CCC=NCC(=O)O + hydrogen ([H][H]) -> ethane (CC) + C=NCC(=O)O
Broken: C-C in CCC=NCC(=O)O 91.8, H-H in hydrogen ([H][H]) 104.1
Formed: C-H in ethane (CC) 101.0, C-H in C=NCC(=O)O 98.7
ΔH = 195.9 - 199.7 = -3.8 kcal/mol

[SiH3][SiH2]CS + chloromethane (CCl) -> C[SiH2][SiH3] + SCCl
Broken: Si-C in [SiH3][SiH2]CS 77.3, C-Cl in chloromethane (CCl) 83.6
Formed: Si-C in C[SiH2][SiH3] 85.6, C-Cl in SCCl 76.0
ΔH = 160.9 - 161.6 = -0.7 kcal/mol